**Effects of one substituent (computed, gas phase, 298.15 K, ±0.03 eV)**

**Hydration of the carbonyl group with O**

substituent,molecule,product,reaction enthalpy (eV)
4-methoxyphenyl,COc1ccc(CC(=O)CCCO)cc1,COc1ccc(CC(O)(O)CCCO)cc1,-0.329
acetoxy,CC(=O)OCC(=O)CCCO,CC(=O)OCC(O)(O)CCCO,-0.313
4-(trifluoromethyl)phenyl,O=C(CCCO)Cc1ccc(C(F)(F)F)cc1,OCCCC(O)(O)Cc1ccc(C(F)(F)F)cc1,-0.311
methylsulfonyl,CS(=O)(=O)CC(=O)CCCO,CS(=O)(=O)CC(O)(O)CCCO,-0.288
4-methylphenyl,Cc1ccc(CC(=O)CCCO)cc1,Cc1ccc(CC(O)(O)CCCO)cc1,-0.252
H,CC(=O)CCCO,CC(O)(O)CCCO,-0.222
cyclobutyl,O=C(CCCO)CC1CCC1,OCCCC(O)(O)CC1CCC1,-0.184
isopropenyl,C=C(C)CC(=O)CCCO,C=C(C)CC(O)(O)CCCO,-0.179

**Proton affinity**

substituent,molecule,product,proton affinity (eV)
nitro,N#CCNS(=O)(=O)c1cccc([N+](=O)[O-])c1,N#CCNS(=O)(=[OH+])c1cccc([N+](=O)[O-])c1,7.876
cyano,N#CCNS(=O)(=O)c1cccc(C#N)c1,N#CCNS(=O)(=[OH+])c1cccc(C#N)c1,7.956
ethynyl,C#Cc1cccc(S(=O)(=O)NCC#N)c1,C#Cc1cccc(S(=O)(=[OH+])NCC#N)c1,8.262
methoxycarbonyl,COC(=O)c1cccc(S(=O)(=O)NCC#N)c1,COC(=O)c1cccc(S(=O)(=[OH+])NCC#N)c1,8.282
H,N#CCNS(=O)(=O)c1ccccc1,N#CCNS(=O)(=[OH+])c1ccccc1,8.302
cyclopropyl,N#CCNS(=O)(=O)c1cccc(C2CC2)c1,N#CCNS(=O)(=[OH+])c1cccc(C2CC2)c1,8.357
aminomethyl,N#CCNS(=O)(=O)c1cccc(CN)c1,N#CCNS(=O)(=[OH+])c1cccc(CN)c1,8.428
dimethylamino,CN(C)c1cccc(S(=O)(=O)NCC#N)c1,CN(C)c1cccc(S(=O)(=[OH+])NCC#N)c1,8.571